Computed vibrations (isolated molecules, harmonic)

**O=C(O)C[C@@H]1CC[C@@H](Oc2ccccc2)C1=O, C13H14O4**

Harmonic vibrations (cm^-1): 30, 34, 49, 63, 102, 108, 150, 201, 228, 244, 273, 292, 328, 374, 419, 471, 506, 513, 528, 569, 593, 602, 626, 655, 659, 701, 725, 764, 776, 830, 836, 846, 896, 901, 915, 962, 976, 980, 994, 1004, 1017, 1047, 1076, 1100, 1114, 1143, 1160, 1169, 1178, 1193, 1199, 1204, 1252, 1280, 1303, 1316, 1323, 1326, 1332, 1333, 1360, 1369, 1398, 1428, 1460, 1492, 1499, 1511, 1533, 1639, 1651, 1805, 1812, 3032, 3036, 3055, 3061, 3066, 3107, 3118, 3132, 3183, 3190, 3203, 3211, 3220, 3769
Zero-point energy: 157.4 kcal/mol
Entropy at 298.15 K (vibrations below 60 cm^-1 counted as 60): 515.1 J/(mol K)
Rotational constants (GHz): 0.968, 0.267, 0.230

**C#Cc1cccc(/C=C/SC)c1, C11H10S**

Harmonic vibrations (cm^-1): 29, 61, 84, 116, 138, 148, 174, 222, 271, 306, 362, 414, 466, 470, 538, 588, 608, 626, 661, 699, 731, 746, 792, 832, 860, 912, 926, 954, 964, 979, 995, 1003, 1014, 1110, 1171, 1186, 1233, 1283, 1299, 1331, 1344, 1359, 1458, 1477, 1491, 1512, 1616, 1643, 1654, 2166, 3050, 3141, 3149, 3153, 3156, 3179, 3195, 3197, 3212, 3463
Zero-point energy: 107.1 kcal/mol
Entropy at 298.15 K (vibrations below 60 cm^-1 counted as 60): 462.0 J/(mol K)
Rotational constants (GHz): 1.537, 0.358, 0.297

**O=[N+]([O-])/C=C\COC(F)(F)F, C4H4F3NO3**

Harmonic vibrations (cm^-1): 29, 30, 81, 91, 162, 210, 289, 365, 370, 441, 467, 591, 623, 639, 644, 698, 794, 822, 904, 938, 956, 1042, 1071, 1096, 1201, 1226, 1273, 1276, 1312, 1363, 1401, 1424, 1492, 1589, 1716, 3078, 3130, 3194, 3264
Zero-point energy: 59.0 kcal/mol
Entropy at 298.15 K (vibrations below 60 cm^-1 counted as 60): 424.3 J/(mol K)
Rotational constants (GHz): 3.240, 0.435, 0.412

**O=C(Nc1cc2nsnc2cc1CCO)[C@@H]1CCCOC1, C14H17N3O3S**

Harmonic vibrations (cm^-1): 33, 51, 66, 74, 97, 109, 116, 160, 172, 199, 213, 218, 298, 303, 311, 335, 342, 360, 396, 410, 443, 448, 463, 493, 528, 542, 549, 583, 610, 674, 683, 705, 728, 765, 780, 781, 821, 824, 837, 848, 882, 887, 890, 895, 900, 908, 919, 952, 985, 1033, 1039, 1054, 1058, 1085, 1091, 1118, 1144, 1153, 1172, 1201, 1221, 1227, 1255, 1270, 1286, 1298, 1309, 1314, 1320, 1321, 1340, 1360, 1372, 1395, 1396, 1401, 1408, 1424, 1435, 1488, 1496, 1497, 1503, 1507, 1516, 1517, 1526, 1542, 1608, 1674, 1752, 3004, 3007, 3014, 3032, 3034, 3044, 3077, 3094, 3094, 3106, 3107, 3112, 3116, 3198, 3260, 3571, 3779
Zero-point energy: 193.5 kcal/mol
Entropy at 298.15 K (vibrations below 60 cm^-1 counted as 60): 570.4 J/(mol K)
Rotational constants (GHz): 0.556, 0.168, 0.138